Calculated tautomeric equilibria (gas phase, 298.15 K, from a machine-learned potential, ±2 kJ/mol):

| tautomer A | tautomer B | ΔH (A to B) (kJ/mol) | ΔG (A to B) (kJ/mol) |
| --- | --- | --- | --- |
| COC(O)=CC(O)=COS(C)(=O)=O | COC(=O)CC(=O)COS(C)(=O)=O | -112 | -113 |
| COC(=O)CC(O)=COS(C)(=O)=O | COC(=O)CC(=O)COS(C)(=O)=O | -34 | -36 |
| COC(=O)C=C(O)COS(C)(=O)=O | COC(=O)CC(=O)COS(C)(=O)=O | -2 | -2 |
| COC(O)=CC(=O)COS(C)(=O)=O | COC(=O)CC(=O)COS(C)(=O)=O | -30 | -33 |
| COC(O)=CC(O)=CP(C)C | COC(=O)CC(=O)CP(C)C | -101 | -104 |
| COC(=O)CC(O)=CP(C)C | COC(=O)CC(=O)CP(C)C | -32 | -34 |
| COC(O)=CC(=O)CP(C)C | COC(=O)CC(=O)CP(C)C | -32 | -36 |
| COC(=O)C=C(O)CP(C)C | COC(=O)CC(=O)CP(C)C | 8 | 4 |